Proton affinities of NC(=O)C1OCCC1NC(=O)c1cc2c(o1)NCCC2 (calculated, isolated molecules, 298.15 K, ±3 kJ/mol)

| ion formed | atom | proton affinity (kJ/mol) |
| --- | --- | --- |
| NC(=O)C1OCCC1NC(=[OH+])c1cc2c(o1)NCCC2 | O | 969.6 |
| NC(=O)C1OCCC1NC(=O)c1cc2c(o1)[NH2+]CCC2 | N | 931.1 |